Computed conformers (isolated molecules, atoms numbered as in the SMILES, hydrogens last, ±0.4 kJ/mol)

C=C(C)/C=N/CCOC

conformer  shape                                                                     relative energy (kJ/mol)
1          C1-C2-C4-N5 180°; C4-N5-C6-C7 112°; N5-C6-C7-O8 -69°; C6-C7-O8-C9 175°    0.00
2          C1-C2-C4-N5 179°; C4-N5-C6-C7 -114°; N5-C6-C7-O8 69°; C6-C7-O8-C9 -178°   0.04
3          C1-C2-C4-N5 180°; C4-N5-C6-C7 -126°; N5-C6-C7-O8 -177°; C6-C7-O8-C9 179°  2.17
4          C1-C2-C4-N5 -180°; C4-N5-C6-C7 108°; N5-C6-C7-O8 -66°; C6-C7-O8-C9 -78°   5.67
5          C1-C2-C4-N5 180°; C4-N5-C6-C7 116°; N5-C6-C7-O8 178°; C6-C7-O8-C9 -80°    7.10

CC(C)CC[C@@H](Br)c1ccncc1

conformer  shape                                                                     relative energy (kJ/mol)
1          C1-C2-C4-C5 -179°; C2-C4-C5-C6 -57°; C4-C5-C6-Br7 180°; C5-C6-C8-C9 -54°  0.00
2          C1-C2-C4-C5 176°; C2-C4-C5-C6 -175°; C4-C5-C6-Br7 176°; C5-C6-C8-C9 -55°  0.00
3          C1-C2-C4-C5 63°; C2-C4-C5-C6 176°; C4-C5-C6-Br7 176°; C5-C6-C8-C9 124°    0.46
4          C1-C2-C4-C5 -180°; C2-C4-C5-C6 54°; C4-C5-C6-Br7 60°; C5-C6-C8-C9 116°    0.53
5          C1-C2-C4-C5 -172°; C2-C4-C5-C6 177°; C4-C5-C6-Br7 66°; C5-C6-C8-C9 128°   1.92

C[C@@]1(Sc2cncnn2)CCCOCC1

conformer  shape                                 relative energy (kJ/mol)
1          C1-C2-S3-C4 64°; C2-S3-C4-C5 -178°    0.00
2          C1-C2-S3-C4 -57°; C2-S3-C4-C5 176°    2.26
3          C1-C2-S3-C4 -178°; C2-S3-C4-C5 -179°  2.43
4          C1-C2-S3-C4 70°; C2-S3-C4-C5 172°     2.75
5          C1-C2-S3-C4 67°; C2-S3-C4-C5 176°     2.75

CCCC(=O)O/N=C/C(F)(F)F

conformer  shape                                                                                      relative energy (kJ/mol)
1          C1-C2-C3-C4 180°; C2-C3-C4-O5 0°; C3-C4-O6-N7 -1°; C4-O6-N7-C8 180°; N7-C8-C9-F10 0°       0.00
2          C1-C2-C3-C4 69°; C2-C3-C4-O5 16°; C3-C4-O6-N7 -177°; C4-O6-N7-C8 179°; N7-C8-C9-F10 120°   0.05
3          C1-C2-C3-C4 69°; C2-C3-C4-O5 20°; C3-C4-O6-N7 -174°; C4-O6-N7-C8 -177°; N7-C8-C9-F10 124°  0.11
4          C1-C2-C3-C4 180°; C2-C3-C4-O5 0°; C3-C4-O6-N7 -180°; C4-O6-N7-C8 -180°; N7-C8-C9-F10 0°    0.54
5          C1-C2-C3-C4 177°; C2-C3-C4-O5 -98°; C3-C4-O6-N7 3°; C4-O6-N7-C8 179°; N7-C8-C9-F10 0°      2.74